Conformers (calculated, gas phase, atoms numbered as in the SMILES, hydrogens last, from a machine-learned potential, ±0.4 kJ/mol)

**O/N=C\Cc1cccs1**

| conformer | shape | relative energy (kJ/mol) |
| --- | --- | --- |
| 1 | H10-O1-N2-C3 -179°; N2-C3-C4-C5 178°; C3-C4-C5-C6 103° | 0.00 |
| 2 | H10-O1-N2-C3 179°; N2-C3-C4-C5 -118°; C3-C4-C5-C6 -110° | 1.86 |
| 3 | H10-O1-N2-C3 179°; N2-C3-C4-C5 110°; C3-C4-C5-C6 -79° | 2.94 |

**C#CC(=O)CC(=C)C**

| conformer | shape | relative energy (kJ/mol) |
| --- | --- | --- |
| 1 | C2-C3-C5-C6 -80°; C3-C5-C6-C7 107° | 0.00 |
| 2 | C2-C3-C5-C6 177°; C3-C5-C6-C7 112° | 0.36 |
| 3 | C2-C3-C5-C6 76°; C3-C5-C6-C7 15° | 4.17 |
| 4 | C2-C3-C5-C6 -66°; C3-C5-C6-C7 -82° | 4.54 |

**C#CC(=O)CCC**

| conformer | shape | relative energy (kJ/mol) |
| --- | --- | --- |
| 1 | C2-C3-C5-C6 -180°; C3-C5-C6-C7 180° | 0.00 |
| 2 | C2-C3-C5-C6 -172°; C3-C5-C6-C7 71° | 0.15 |
| 3 | C2-C3-C5-C6 59°; C3-C5-C6-C7 62° | 1.74 |
| 4 | C2-C3-C5-C6 69°; C3-C5-C6-C7 -179° | 2.42 |

**C#CC(=O)Cc1ccc(C#N)cc1**

| conformer | shape | relative energy (kJ/mol) |
| --- | --- | --- |
| 1 | C2-C3-C5-C6 -69°; C3-C5-C6-C7 104° | 0.00 |
| 2 | C2-C3-C5-C6 -69°; C3-C5-C6-C7 110° | 0.07 |
| 3 | C2-C3-C5-C6 -180°; C3-C5-C6-C7 88° | 1.66 |
| 4 | C2-C3-C5-C6 175°; C3-C5-C6-C7 -115° | 1.66 |

**C#CCC(=O)C(=C)C**

| conformer | shape | relative energy (kJ/mol) |
| --- | --- | --- |
| 1 | C2-C3-C4-O5 111°; C3-C4-C6-C7 -1° | 0.00 |
| 2 | C2-C3-C4-O5 0°; C3-C4-C6-C7 0° | 3.29 |
| 3 | C2-C3-C4-O5 113°; C3-C4-C6-C7 163° | 7.68 |
| 4 | C2-C3-C4-O5 -3°; C3-C4-C6-C7 172° | 11.77 |

**C#CCC(=O)C(C)C**

| conformer | shape | relative energy (kJ/mol) |
| --- | --- | --- |
| 1 | C2-C3-C4-O5 118°; C3-C4-C6-C7 -86° | 0.00 |
| 2 | C2-C3-C4-O5 84°; C3-C4-C6-C7 59° | 3.92 |
| 3 | C2-C3-C4-O5 122°; C3-C4-C6-C7 97° | 4.89 |
| 4 | C2-C3-C4-O5 -12°; C3-C4-C6-C7 65° | 5.16 |
| 5 | C2-C3-C4-O5 92°; C3-C4-C6-C7 47° | 6.77 |